**Conformers (calculated, isolated molecules, atoms numbered as in the SMILES, hydrogens last, machine-learned potential, ±0.1 kcal/mol)**

Cc1cc2c(cc1CCCO)CCC2

| conformer | shape | relative energy (kcal/mol) |
| --- | --- | --- |
| 1 | C6-C7-C8-C9 94°; C7-C8-C9-C10 -63°; C8-C9-C10-O11 -60°; C9-C10-O11-H26 -179° | 0.00 |
| 2 | C6-C7-C8-C9 73°; C7-C8-C9-C10 66°; C8-C9-C10-O11 63°; C9-C10-O11-H26 62° | 0.17 |
| 3 | C6-C7-C8-C9 -68°; C7-C8-C9-C10 -62°; C8-C9-C10-O11 -64°; C9-C10-O11-H26 -177° | 0.21 |
| 4 | C6-C7-C8-C9 90°; C7-C8-C9-C10 177°; C8-C9-C10-O11 -64°; C9-C10-O11-H26 176° | 0.39 |
| 5 | C6-C7-C8-C9 107°; C7-C8-C9-C10 -48°; C8-C9-C10-O11 -57°; C9-C10-O11-H26 81° | 0.53 |

Cc1cc2c(nn1)[C@@H](C(=O)O)SCC2

| conformer | shape | relative energy (kcal/mol) |
| --- | --- | --- |
| 1 | C5-C8-C9-O10 38°; C8-C9-O11-H20 -177° | 0.00 |
| 2 | C5-C8-C9-O10 123°; C8-C9-O11-H20 9°; hydrogen bond O11-H···N6 1.94 Å | 0.53 |
| 3 | C5-C8-C9-O10 -138°; C8-C9-O11-H20 179° | 1.51 |
| 4 | C5-C8-C9-O10 28°; C8-C9-O11-H20 -177° | 1.57 |